Enthalpies of isomers of C16H23N5O2S, computed (isolated molecules, 298.15 K, ±0.3 kcal/mol)

isomer: relative enthalpy (kcal/mol)
CC(C)[C@H]1c2cc[nH]c2O[C@H]1C(=O)C[C@@H](S)C(C)(C)c1nn[nH]n1: 2.5
CC(C)[C@H]1c2cc[nH]c2O[C@@H]1C(=O)C[C@@H](S)C(C)(C)c1nn[nH]n1: 2.6
CC(C)[C@H]1c2cc[nH]c2O[C@H]1C(=O)C[C@H](S)C(C)(C)c1nn[nH]n1: 4.0
CC(C)[C@H]1c2cc[nH]c2O[C@@H]1C(=O)C[C@H](S)C(C)(C)c1nn[nH]n1: 0.0